**Computed isomers of C13H24F2N2O4 (gas phase, 298.15 K, from a machine-learned potential, ±1.3 kJ/mol)**

isomer: enthalpy above the lowest of these (kJ/mol)
- CN(C)[C@@H]1C[C@@](N(C)CO)(C(C)(F)F)C[C@@]1(O)COC=O: 0.0
- CN(C)[C@@H]1C[C@](N(C)CO)(C(C)(F)F)C[C@]1(O)COC=O: 26.3
- CN(C)[C@@H]1C[C@@](N(C)CO)(C(C)(F)F)C[C@]1(O)COC=O: 4.4
- CN(C)[C@@H]1C[C@](N(C)CO)(C(C)(F)F)C[C@@]1(O)COC=O: 10.1